# Electron affinities of radicals, calculated (isolated molecules, 298.15 K, machine-learned potential, ±0.02 eV)

| radical | anion | electron affinity (eV) |
| --- | --- | --- |
| [CH2]C(=O)CCC(=O)c1ccccc1 | [CH2-]C(=O)CCC(=O)c1ccccc1 | 2.231 |
| CC(=O)[CH]CC(=O)c1ccccc1 | CC(=O)[CH-]CC(=O)c1ccccc1 | 2.324 |
| CC(=O)C[CH]C(=O)CCO | CC(=O)C[CH-]C(=O)CCO | 2.333 |
| CC(=O)CCC(=O)CC[O] | CC(=O)CCC(=O)CC[O-] | 2.380 |
| CC(=O)C[CH]C(=O)c1ccccc1 | CC(=O)C[CH-]C(=O)c1ccccc1 | 2.415 |
| CC(=O)CCC(=O)[CH]CO | CC(=O)CCC(=O)[CH-]CO | 2.432 |
| [CH2]C(=O)CCC(=O)CCO | [CH2-]C(=O)CCC(=O)CCO | 2.456 |
| [CH2]C(=O)CCC(=O)c1ccc(C#N)cc1 | [CH2-]C(=O)CCC(=O)c1ccc(C#N)cc1 | 2.512 |
| CC(=O)[CH]CC(=O)CCO | CC(=O)[CH-]CC(=O)CCO | 2.536 |
| CC(=O)[CH]CC(=O)c1ccc(C#N)cc1 | CC(=O)[CH-]CC(=O)c1ccc(C#N)cc1 | 2.673 |
| CC(=O)C[CH]C(=O)c1ccc(C#N)cc1 | CC(=O)C[CH-]C(=O)c1ccc(C#N)cc1 | 2.833 |